**Computed proton affinities of COC(CN)OC (gas phase, 298.15 K, machine-learned potential, ±0.4 kcal/mol)**

ion formed,atom,proton affinity (kcal/mol)
COC(C[NH3+])OC,N,225.9